Electron affinities of radicals (calculated, gas phase, 298.15 K, ±0.5 kcal/mol)

radical: anion; electron affinity (kcal/mol)
- CN(C)c1cc(C[NH])no1: CN(C)c1cc(C[NH-])no1; 25.2
- COC(=O)c1cc(C[NH])on1: COC(=O)c1cc(C[NH-])on1; 32.8
- CN(C)c1cc(C([NH])=O)no1: CN(C)c1cc(C([NH-])=O)no1; 71.6
- COC(=O)c1cc(C([NH])=O)on1: COC(=O)c1cc(C([NH-])=O)on1; 82.5
- COC(=O)c1cc(C([O])=O)no1: COC(=O)c1cc(C(=O)[O-])no1; 94.7